Acidities (computed, gas phase, 298.15 K, ±0.6 kcal/mol)

**C#Cc1cc(C(C)(C)C)cc(C(F)(F)F)c1**

ion formed: atom; deprotonation enthalpy (kcal/mol)
- [C-]#Cc1cc(C(C)(C)C)cc(C(F)(F)F)c1: C; 365.2

**NCC1CCCC1C(=O)O**

- NCC1CCCC1C(=O)[O-]: O; 342.0
- NCC1CCC[C-]1C(=O)O: C; 367.3